Conformers (calculated, isolated molecules, atoms numbered as in the SMILES, hydrogens last, ±0.1 kcal/mol):

F[C@H]1CC[C@@H]2SCNC[C@@H]2N1

conformer	shape	energy above the lowest (kcal/mol)
1	F1 on C2 equatorial; S6 on C5 equatorial; C9 on C10 axial; C4 on C5 axial; N11 on C10 equatorial	0.00
2	differs in other angles	2.29
3	differs in other angles	2.95
4	differs in other angles	3.49
5	differs in other angles	3.94

CC(=O)c1ccccc1NC[C@]12CCCC[C@H]1CCC2

conformer	shape	energy above the lowest (kcal/mol)
1	C1-C2-C4-C5 0°; C8-C9-N10-C11 -6°; C9-N10-C11-C12 -179°; N10-C11-C12-C13 -64°; C11 on C12 axial; C20 on C12 equatorial; C18 on C17 axial; hydrogen bond N10-H···O3 1.83 Å	0.00
2	C1-C2-C4-C5 -1°; C8-C9-N10-C11 4°; C9-N10-C11-C12 180°; N10-C11-C12-C13 178°; C11 on C12 axial; C20 on C12 equatorial; C18 on C17 axial; hydrogen bond N10-H···O3 1.82 Å	0.72
3	C1-C2-C4-C5 1°; C8-C9-N10-C11 -10°; C9-N10-C11-C12 -93°; N10-C11-C12-C13 -58°; C11 on C12 axial; C20 on C12 equatorial; C18 on C17 axial; hydrogen bond N10-H···O3 1.80 Å	1.29
4	C1-C2-C4-C5 0°; C8-C9-N10-C11 4°; C9-N10-C11-C12 -179°; N10-C11-C12-C13 -173°; hydrogen bond N10-H···O3 1.84 Å	2.94
5	C1-C2-C4-C5 1°; C8-C9-N10-C11 7°; C9-N10-C11-C12 -177°; N10-C11-C12-C13 63°; hydrogen bond N10-H···O3 1.83 Å	5.03

C=C(C)C[C@H](F)CC(C)=O

conformer	shape	energy above the lowest (kcal/mol)
1	C1-C2-C4-C5 -108°; C2-C4-C5-F6 -179°; C4-C5-C7-C8 -84°; C5-C7-C8-C9 151°	0.00
2	C1-C2-C4-C5 110°; C2-C4-C5-F6 75°; C4-C5-C7-C8 -63°; C5-C7-C8-C9 163°	0.01
3	C1-C2-C4-C5 -118°; C2-C4-C5-F6 -177°; C4-C5-C7-C8 -176°; C5-C7-C8-C9 -111°	0.73
4	C1-C2-C4-C5 108°; C2-C4-C5-F6 -68°; C4-C5-C7-C8 -76°; C5-C7-C8-C9 177°	1.15
5	C1-C2-C4-C5 -99°; C2-C4-C5-F6 -67°; C4-C5-C7-C8 -74°; C5-C7-C8-C9 174°	1.23

CC(C)(C)NC(N)=S

conformer	shape	energy above the lowest (kcal/mol)
1	C1-C2-N5-C6 180°; C2-N5-C6-N7 -176°; N5-C6-N7-H19 -30°	0.00
2	C1-C2-N5-C6 -69°; C2-N5-C6-N7 6°; N5-C6-N7-H19 170°	0.36